Distorted molecules, calculated positions (Å) and forces (eV/Å, ±0.009). Atoms in the order of the SMILES, hydrogens last

N#CCCC(=O)OC(=O)CCF

Energy above the relaxed shape: 7.508 eV

20
positions, forces
N 1.408 -4.630 2.819 0.475 -25.146 5.022
C 1.403 -3.633 2.622 -1.853 27.803 -6.051
C 1.264 -2.101 2.297 0.070 0.608 5.534
C 0.488 -1.612 1.085 -0.932 -8.101 1.776
C 0.409 -0.248 0.920 3.575 8.577 0.418
O 1.030 0.716 1.491 -3.074 -4.913 -1.745
O -0.351 0.044 -0.220 -2.137 -6.963 4.373
C -0.231 1.030 -0.904 5.140 10.689 -4.424
O 0.887 1.669 -1.022 -3.416 -2.390 0.102
C -1.430 1.694 -1.583 0.828 -6.035 -0.467
C -1.040 2.779 -2.418 -4.053 -12.743 -12.588
F -2.418 2.950 -3.155 1.823 0.631 1.164
H 0.734 -1.469 3.385 1.731 -2.272 -3.141
H 2.327 -1.820 2.340 -0.518 0.598 -0.372
H 1.083 -2.214 0.338 -1.289 1.295 -0.542
H -0.590 -2.163 1.238 2.350 1.623 -1.005
H -1.880 0.764 -2.220 0.346 2.552 1.501
H -2.054 2.097 -0.863 -1.786 0.003 1.607
H -0.503 2.336 -3.410 -0.243 2.013 2.905
H -0.906 3.529 -1.992 2.960 12.171 5.931

Bond to hydrogen, length, relaxed length, force on H away from its neighbour:
C3–H13 1.365 1.088 -4.227
C3–H14 1.100 1.089 -0.362
C4–H15 1.129 1.090 -1.011
C4–H16 1.220 1.089 -2.935
C10–H17 1.214 1.090 -2.871
C10–H18 1.034 1.090 2.197
C11–H19 1.212 1.088 -3.221
C11–H20 0.873 1.086 13.806

C=CC(C=C)O/C=C/c1ccco1

Energy above the relaxed shape: 1.034 eV

25
positions, forces
C 2.244 3.433 -0.840 0.192 0.156 0.389
C 2.070 2.708 0.262 1.637 1.292 3.374
C 1.310 1.416 0.337 0.040 -0.028 0.350
C 2.213 0.313 0.815 0.007 -0.049 0.043
C 2.176 -0.192 2.046 -0.014 0.015 -0.048
O 0.797 1.134 -0.958 0.069 0.089 -0.025
C -0.196 0.220 -1.060 -0.005 -0.003 0.029
C -0.767 -0.491 -0.077 -0.013 -0.007 -0.026
C -1.841 -1.425 -0.327 0.016 0.008 0.006
C -2.542 -2.243 0.507 -0.006 -0.009 0.028
C -3.482 -2.948 -0.311 0.015 0.013 0.001
C -3.281 -2.506 -1.575 -0.018 -0.009 -0.019
O -2.286 -1.576 -1.607 -0.001 -0.006 0.006
H 1.820 3.126 -1.783 -0.032 -0.069 0.012
H 2.813 4.350 -0.808 -0.015 -0.013 -0.028
H 2.635 3.116 1.487 -1.896 -1.390 -4.069
H 0.476 1.536 1.039 0.017 0.000 -0.015
H 2.947 -0.025 0.093 -0.003 0.008 0.004
H 2.877 -0.949 2.366 0.000 -0.002 0.000
H 1.443 0.145 2.768 0.007 0.000 -0.003
H -0.512 0.116 -2.087 -0.006 -0.004 -0.015
H -0.440 -0.420 0.947 0.011 0.006 0.023
H -2.402 -2.328 1.570 0.000 -0.001 -0.024
H -4.204 -3.681 0.000 -0.007 -0.003 0.000
H -3.736 -2.738 -2.520 0.005 0.005 0.007

Bond to hydrogen, length, relaxed length, force on H away from its neighbour:
C1–H14 1.079 1.079 0.022
C1–H15 1.080 1.080 -0.020
C2–H16 1.409 1.084 -4.699
C3–H17 1.097 1.097 -0.023
C4–H18 1.084 1.084 -0.007
C5–H19 1.080 1.080 0.001
C5–H20 1.083 1.083 -0.007
C7–H21 1.080 1.080 0.016
C8–H22 1.077 1.077 0.026
C10–H23 1.076 1.076 -0.024
C11–H24 1.075 1.075 0.007
C12–H25 1.074 1.074 -0.009